Electron affinities of radicals, computed (gas phase, 298.15 K, ±0.5 kcal/mol):

{"radical": "[C]#CC(CN)CC#N", "anion": "[C-]#CC(CN)CC#N", "electron_affinity_kcal_per_mol": 81.2}
{"radical": "C#CC(C[NH])CC#N", "anion": "C#CC(C[NH-])CC#N", "electron_affinity_kcal_per_mol": 36.0}
{"radical": "C#CC([CH]C#N)CN", "anion": "C#CC([CH-]C#N)CN", "electron_affinity_kcal_per_mol": 43.5}